Tautomeric equilibria, calculated (isolated molecules, 298.15 K, from a machine-learned potential, ±0.5 kcal/mol):

| tautomer A | tautomer B | ΔH (A to B) (kcal/mol) | ΔG (A to B) (kcal/mol) | B at equilibrium (%) |
| --- | --- | --- | --- | --- |
| C#Cc1ccncc1C(=N)O | C#Cc1ccncc1C(N)=O | -11.5 | -11.8 | >99 |
| C#Cc1ccncc1N=C(C)O | C#Cc1ccncc1NC(C)=O | -10.0 | -10.6 | >99 |
| C#Cc1ccncc1NC(=C)O | C#Cc1ccncc1NC(C)=O | -24.1 | -24.7 | >99 |
| C#CC1C=CN=CC1=O | C#Cc1ccncc1O | -30.0 | -29.2 | >99 |
| C#CC1C=CN=CC1=S | C#Cc1ccncc1S | -35.2 | -35.0 | >99 |
| C#Cc1cnccc1C(=C)O | C#Cc1cnccc1C(C)=O | -10.2 | -10.5 | >99 |
| C#Cc1cnccc1C(=N)O | C#Cc1cnccc1C(N)=O | -11.9 | -12.2 | >99 |
| C#Cc1c[nH]ccc1=NC(C)=O | C#Cc1cnccc1NC(C)=O | -20.3 | -20.3 | >99 |
| C#Cc1cnccc1N=C(C)O | C#Cc1cnccc1NC(C)=O | -11.4 | -11.9 | >99 |
| C#Cc1c[nH]ccc1=NC(=C)O | C#Cc1cnccc1NC(C)=O | -37.6 | -38.3 | >99 |
| C#Cc1cnccc1NC(=C)O | C#Cc1cnccc1NC(C)=O | -23.8 | -24.5 | >99 |
| C#Cc1c[nH]ccc1=O | C#Cc1cnccc1O | -6.3 | -5.9 | >99 |
| C#CC1C=NC=CC1=O | C#Cc1cnccc1O | -28.3 | -27.4 | >99 |